Conformers, calculated (isolated molecules, atoms numbered as in the SMILES, hydrogens last, ±0.1 kcal/mol)

**[N-]=[N+]=NC(=O)/C=C\Br**

conformer: shape | energy above the lowest (kcal/mol)
1: N2-N3-C4-O5 0°; N3-C4-C6-C7 179° | 0.00
2: N2-N3-C4-O5 0°; N3-C4-C6-C7 1° | 1.32

**[N-]=[N+]=NC(=O)/C=C\CN**

1: N2-N3-C4-O5 0°; N3-C4-C6-C7 -175°; C6-C7-C8-N9 168°; C7-C8-N9-H14 172° | 0.00
2: N2-N3-C4-O5 0°; N3-C4-C6-C7 -168°; C6-C7-C8-N9 -78°; C7-C8-N9-H14 -53° | 0.12

**[SiH3]/C=C\C1CC1**

conformer: shape; energy above the lowest (kcal/mol)
1: C2-C3-C4-C5 -146°; 0.00
2: C2-C3-C4-C5 36°; 3.97